**Electron affinities of radicals, calculated (isolated molecules, 298.15 K, ±0.5 kcal/mol)**

radical,anion,electron affinity (kcal/mol)
CC(=O)N[CH]C(=O)NCOC(C)=O,CC(=O)N[CH-]C(=O)NCOC(C)=O,40.5
CC(=O)N[CH]C(=O)NCO,CC(=O)N[CH-]C(=O)NCO,41.4
[CH2]C(=O)NCC(=O)NCOC(C)=O,[CH2-]C(=O)NCC(=O)NCOC(C)=O,50.6
[CH2]C(=O)NCC(=O)NCO,[CH2-]C(=O)NCC(=O)NCO,52.0
[CH2]C(=O)OCNC(=O)CNC(C)=O,[CH2-]C(=O)OCNC(=O)CNC(C)=O,58.5
CC(=O)NCC(=O)NC[O],CC(=O)NCC(=O)NC[O-],64.3
CC(=O)[N]CC(=O)NCOC(C)=O,CC(=O)[N-]CC(=O)NCOC(C)=O,78.5
CC(=O)[N]CC(=O)NCO,CC(=O)[N-]CC(=O)NCO,78.8
CC(=O)NCC(=O)[N]COC(C)=O,CC(=O)NCC(=O)[N-]COC(C)=O,80.8
CC(=O)NCC(=O)[N]CO,CC(=O)NCC(=O)[N-]CO,80.9